Reaction enthalpies from bond strengths (calculated, gas phase, 298.15 K, bond dissociation enthalpies in kcal/mol, ±0.5 kcal/mol):

CNc1ccccc1C + [H][H] (hydrogen) -> C (methane) + CNc1ccccc1
Broken: C-C in CNc1ccccc1C 103.6, H-H in [H][H] (hydrogen) 104.1
Formed: C-H in C (methane) 104.7, C-H in CNc1ccccc1 112.6
ΔH = 207.7 - 217.3 = -9.6 kcal/mol